## Computed bonds broken and formed (isolated molecules, 298.15 K, bond dissociation enthalpies in kJ/mol, machine-learned potential, ±2 kJ/mol)

NNC1CCCC(F)C1 + ammonia, N → NC1CCCC(F)C1 + hydrazine, NN: ΔH 27 kJ/mol
  broken: C-N in NNC1CCCC(F)C1 283, N-H in ammonia, N 449
  formed: C-N in NC1CCCC(F)C1 361, N-H in hydrazine, NN 344